Conformers, calculated (gas phase, atoms numbered as in the SMILES, hydrogens last, from a machine-learned potential, ±0.4 kJ/mol)

C=C(C)[C@H](O)CBr:

conformer: shape | energy above the lowest (kJ/mol)
1: C1-C2-C4-O5 -139°; C2-C4-O5-H14 -175°; C2-C4-C6-Br7 -180° | 0.00
2: C1-C2-C4-O5 -5°; C2-C4-O5-H14 -68°; C2-C4-C6-Br7 63° | 0.66
3: C1-C2-C4-O5 -112°; C2-C4-O5-H14 54°; C2-C4-C6-Br7 -62° | 3.55
4: C1-C2-C4-O5 127°; C2-C4-O5-H14 179°; C2-C4-C6-Br7 -178° | 4.21
5: C1-C2-C4-O5 -154°; C2-C4-O5-H14 -77°; C2-C4-C6-Br7 68° | 8.25

C=C(C)[C@H](O)C[C@@H]1CO1:

1: C1-C2-C4-O5 7°; C2-C4-O5-H16 -89°; C2-C4-C6-C7 58°; C4-C6-C7-C8 134°; hydrogen bond O5-H···O9 2.03 Å | 0.00
2: C1-C2-C4-O5 -128°; C2-C4-O5-H16 -166°; C2-C4-C6-C7 -175°; C4-C6-C7-C8 27°; hydrogen bond O5-H···O9 1.94 Å | 0.36
3: C1-C2-C4-O5 -117°; C2-C4-O5-H16 61°; C2-C4-C6-C7 -172°; C4-C6-C7-C8 143° | 1.13
4: C1-C2-C4-O5 -116°; C2-C4-O5-H16 53°; C2-C4-C6-C7 -60°; C4-C6-C7-C8 155° | 2.91
5: C1-C2-C4-O5 -151°; C2-C4-O5-H16 -87°; C2-C4-C6-C7 55°; C4-C6-C7-C8 129°; hydrogen bond O5-H···O9 2.05 Å | 3.79

C=C(C)[C@H](O)CC=O:

1: C1-C2-C4-O5 -133°; C2-C4-O5-H15 173°; C2-C4-C6-C7 -178°; C4-C6-C7-O8 -6°; hydrogen bond O5-H···O8 2.12 Å | 0.00
2: C1-C2-C4-O5 127°; C2-C4-O5-H15 169°; C2-C4-C6-C7 -179°; C4-C6-C7-O8 -3°; hydrogen bond O5-H···O8 2.11 Å | 1.72
3: C1-C2-C4-O5 -3°; C2-C4-O5-H15 -68°; C2-C4-C6-C7 67°; C4-C6-C7-O8 17°; hydrogen bond O5-H···O8 2.08 Å | 6.22
4: C1-C2-C4-O5 131°; C2-C4-O5-H15 -70°; C2-C4-C6-C7 70°; C4-C6-C7-O8 15°; hydrogen bond O5-H···O8 2.05 Å | 6.35
5: C1-C2-C4-O5 -121°; C2-C4-O5-H15 70°; C2-C4-C6-C7 -164°; C4-C6-C7-O8 17° | 8.23